**Computed enthalpies of homolysis of NCCC(=O)CCl (isolated molecules, 298.15 K, from a machine-learned potential, ±1.8 kJ/mol)**

bond: radicals formed; enthalpy of homolysis (kJ/mol)
C-Cl: [CH2]C(=O)CCN + chlorine atom ([Cl]); 319
C-C: [CH2]N + [CH2]C(=O)CCl; 325
C-C: NCC[C]=O + [CH2]Cl; 336
C-C: [CH2]CN + O=[C]CCl; 359
C-N: amino radical ([NH2]) + [CH2]CC(=O)CCl; 364
C-H: NCCC(=O)[CH]Cl + hydrogen atom ([H]); 374
C-H: N[CH]CC(=O)CCl + hydrogen atom ([H]); 385
C-H: NC[CH]C(=O)CCl + hydrogen atom ([H]); 389
N-H: [NH]CCC(=O)CCl + hydrogen atom ([H]); 422